A relaxed molecule: computed positions (Å); atoms in the order of the SMILES, hydrogens last

atom x y z
C1 0.699 -1.200 -0.020
O2 0.187 -0.071 -0.737
C3 -0.464 0.796 0.025
O4 -0.641 0.711 1.211
O5 -0.900 1.797 -0.749
H6 1.385 -0.873 0.756
H7 1.213 -1.800 -0.760
H8 -0.116 -1.759 0.431
H9 -1.362 2.401 -0.159

Bonds of each atom but hydrogen, with their lengths:
C1: O2 1.432, H6 1.086, H7 1.082, H8 1.086
O2: C1 1.432, C3 1.325
C3: O2 1.325, O4 1.202, O5 1.338
O4: C3 1.202
O5: C3 1.338, H9 0.962

Double bond: C3=O4

SMILES: COC(=O)O